Conformers of C#CCc1ncnc(O[C@H]2CC[C@@H](/C=C\C3CCC3)CN2)n1 (calculated, isolated molecules, atoms numbered as in the SMILES, hydrogens last, from a machine-learned potential, ±0.1 kcal/mol)

conformer	shape	ΔE (kcal/mol)
1	C2-C3-C4-N5 -86°; N7-C8-O9-C10 0°; C8-O9-C10-C11 168°; C12-C13-C14-C15 -105°; C14-C15-C16-C17 75°; O9 on C10 axial; C14 on C13 equatorial	0.00
2	C2-C3-C4-N5 -86°; N7-C8-O9-C10 -2°; C8-O9-C10-C11 170°; C12-C13-C14-C15 -114°; C14-C15-C16-C17 128°; O9 on C10 axial; C14 on C13 equatorial	0.37
3	C2-C3-C4-N5 173°; N7-C8-O9-C10 0°; C8-O9-C10-C11 170°; C12-C13-C14-C15 -119°; C14-C15-C16-C17 79°; O9 on C10 axial; C14 on C13 equatorial	1.34
4	C2-C3-C4-N5 105°; N7-C8-O9-C10 179°; C8-O9-C10-C11 81°; C12-C13-C14-C15 -120°; C14-C15-C16-C17 -172°; O9 on C10 axial; C14 on C13 equatorial	2.32
5	C2-C3-C4-N5 -83°; N7-C8-O9-C10 -2°; C8-O9-C10-C11 171°; C12-C13-C14-C15 174°; C14-C15-C16-C17 51°; O9 on C10 axial; C14 on C13 equatorial	3.57